Electron affinities of radicals, calculated (isolated molecules, 298.15 K, from a machine-learned potential, ±2 kJ/mol)

radical: anion, electron affinity (kJ/mol)
O=S1(=O)[CH]CC=C1c1ccncc1: O=S1(=O)[CH-]CC=C1c1ccncc1, 208.0
O=[N+]([O-])C1=CC[CH]S1(=O)=O: O=[N+]([O-])C1=CC[CH-]S1(=O)=O, 236.6